# Bonds broken and formed (calculated, gas phase, 298.15 K, bond dissociation enthalpies in kJ/mol, machine-learned potential, ±1.9 kJ/mol)

CCOC(=N)CN + CCl → C + N=C(CN)OCCCl; broken H-C in CCOC(=N)CN 419, C-Cl in CCl 350; formed H-C in C 438, C-Cl in N=C(CN)OCCCl 355; ΔH 769 - 793 = -24 kJ/mol

CCOC(C)=N + CCl → C + CC(=N)OCCCl; broken H-C in CCOC(C)=N 429, C-Cl in CCl 350; formed H-C in C 438, C-Cl in CC(=N)OCCCl 354; ΔH 779 - 792 = -13 kJ/mol

COC(=N)CBr + OO → N=C(O)CBr + COO; broken C-O in COC(=N)CBr 419, O-O in OO 210; formed C-O in N=C(O)CBr 457, O-O in COO 184; ΔH 629 - 641 = -12 kJ/mol